# Electron affinities of radicals (computed, gas phase, 298.15 K, machine-learned potential, ±2 kJ/mol)

radical                                      anion                                         electron affinity (kJ/mol)
COC(=O)[C](C)N=O                             COC(=O)[C-](C)N=O                             207.4
[CH2]C(=O)OC1=CC1C(=O)O                      [CH2-]C(=O)OC1=CC1C(=O)O                      286.8
CC(=O)OC1=C[C]1C(=O)O                        CC(=O)OC1=C[C-]1C(=O)O                        135.6
CC(=O)OC1=CC1C([O])=O                        CC(=O)OC1=CC1C(=O)[O-]                        327.3
[CH2]C(=O)CCN(C=O)CCO                        [CH2-]C(=O)CCN(C=O)CCO                        261.7
CC(=O)[CH]CN(C=O)CCO                         CC(=O)[CH-]CN(C=O)CCO                         242.9
CC(=O)CCN(C=O)CC[O]                          CC(=O)CCN(C=O)CC[O-]                          255.8
CC(C)(C)C[N]C(=O)C(N)CN                      CC(C)(C)C[N-]C(=O)C(N)CN                      294.3
CC(C)(C)CNC(=O)[C](N)CN                      CC(C)(C)CNC(=O)[C-](N)CN                      93.1
CC(C)(C)CNC(=O)C([NH])CN                     CC(C)(C)CNC(=O)C([NH-])CN                     166.5
[C]#CCOc1cc(C(=O)OC)c(C(C)(C)C=O)c(C(N)O)c1  [C-]#CCOc1cc(C(=O)OC)c(C(C)(C)C=O)c(C(N)O)c1  366.8
C#CCOc1cc(C(=O)OC)c(C(C)(C)C=O)c(C(N)[O])c1  C#CCOc1cc(C(=O)OC)c(C(C)(C)C=O)c(C(N)[O-])c1  269.2
[NH]C(=O)c1cccnc1C1CC1                       [NH-]C(=O)c1cccnc1C1CC1                       309.5
[O]CCc1ccc(S)o1                              [O-]CCc1ccc(S)o1                              214.5
OCCc1ccc([S])o1                              OCCc1ccc([S-])o1                              221.3
O=C[C]1CCNC(=O)C1                            O=C[C-]1CCNC(=O)C1                            194.0
O=CC1CC[N]C(=O)C1                            O=CC1CC[N-]C(=O)C1                            262.6
O=CC1[CH]C(=O)NCC1                           O=CC1[CH-]C(=O)NCC1                           187.6
C=C[C](C=O)CN                                C=C[C-](C=O)CN                                180.9
C=CC(C=O)C[NH]                               C=CC(C=O)C[NH-]                               123.3